**Enthalpies of isomers of C17H21NO2, computed (gas phase, 298.15 K, ±1.3 kJ/mol)**

isomer: relative enthalpy (kJ/mol)
- CC[C@@H](C)c1ccc(C#C[C@H]2C[C@@H]2C(N)=O)c(OC)c1: 4.2
- CC[C@@H](C)c1ccc(C#C[C@@H]2C[C@H]2C(N)=O)c(OC)c1: 1.3
- CC[C@@H](C)c1ccc(C#C[C@@H]2C[C@@H]2C(N)=O)c(OC)c1: 0.1
- CC[C@@H](C)c1ccc(C#C[C@H]2C[C@H]2C(N)=O)c(OC)c1: 0.0